A molecule relaxed and distorted: calculated positions (pm); atoms in the order of the SMILES, hydrogens last

# N#CC/C=C\OCCCl

106 zJ higher:
atom x y z
N1 -76.9 26.6 403.6
C2 -50.5 83.0 306.3
C3 -19.0 154.0 182.0
C4 -125.3 117.6 72.7
C5 -71.3 61.8 -43.5
O6 60.4 41.1 -70.5
C7 85.2 -51.0 -175.8
C8 69.2 -193.0 -126.0
Cl9 103.1 -305.6 -259.5
H10 83.7 131.2 153.9
H11 -24.5 260.9 202.5
H12 -218.4 132.4 84.3
H13 -140.6 34.9 -122.4
H14 17.7 -32.2 -259.7
H15 187.3 -33.6 -208.8
H16 -32.1 -212.0 -91.8
H17 139.2 -214.1 -45.7

Relaxed:
atom x y z
N1 -76.9 26.6 403.6
C2 -50.5 83.0 306.3
C3 -19.0 154.0 182.0
C4 -112.6 115.6 71.1
C5 -71.3 61.8 -43.5
O6 60.4 41.1 -70.5
C7 85.2 -51.0 -175.8
C8 69.2 -193.0 -126.0
Cl9 103.1 -305.6 -259.5
H10 83.7 131.2 153.9
H11 -24.5 260.9 202.5
H12 -218.4 132.4 84.3
H13 -140.6 34.9 -122.4
H14 17.7 -32.2 -259.7
H15 187.3 -33.6 -208.8
H16 -32.1 -212.0 -91.8
H17 139.2 -214.1 -45.7